Calculated electron affinities of radicals (gas phase, 298.15 K, ±0.03 eV):

radical: anion; electron affinity (eV)
- [O]CCOC(=O)c1cccc(C(=O)O)c1: O=C(O)c1cccc(C(=O)OCC[O-])c1; 2.313
- [O]C(=O)c1cccc(C(=O)OCC2CC2)c1: O=C([O-])c1cccc(C(=O)OCC2CC2)c1; 3.784
- [O]C(=O)c1cccc(C(=O)OCCO)c1: O=C([O-])c1cccc(C(=O)OCCO)c1; 3.910
- [O]C(=O)c1cccc(C(=O)OCF)c1: O=C([O-])c1cccc(C(=O)OCF)c1; 3.913
- [O]C(=O)c1cccc(C(=O)OCC(F)(F)F)c1: O=C([O-])c1cccc(C(=O)OCC(F)(F)F)c1; 3.927
- [O]C(=O)c1cccc(C(=O)OCCl)c1: O=C([O-])c1cccc(C(=O)OCCl)c1; 3.936
- [O]C(=O)c1cccc(C(=O)OCBr)c1: O=C([O-])c1cccc(C(=O)OCBr)c1; 3.937